## Conformers (computed, isolated molecules, atoms numbered as in the SMILES, hydrogens last, from a machine-learned potential, ±0.4 kJ/mol)

### CC(C)[C@@]1(OC(F)(F)F)C[C@@](C)(B(O)O)[C@H](N)O1

| conformer | shape | ΔE (kJ/mol) |
| --- | --- | --- |
| 1 | C1-C2-C4-O5 -63°; C2-C4-O5-C6 -55°; C4-O5-C6-F7 -157°; C10-C11-B13-O14 154°; C11-B13-O14-H31 -3°; hydrogen bond O14-H···N17 2.17 Å | 0.0 |
| 2 | C1-C2-C4-O5 -177°; C2-C4-O5-C6 56°; C4-O5-C6-F7 -86°; C10-C11-B13-O14 -49°; C11-B13-O14-H31 -176° | 31.6 |
| 3 | C1-C2-C4-O5 51°; C2-C4-O5-C6 -107°; C4-O5-C6-F7 -73°; C10-C11-B13-O14 59°; C11-B13-O14-H31 -179° | 34.4 |
| 4 | C1-C2-C4-O5 176°; C2-C4-O5-C6 -55°; C4-O5-C6-F7 -37°; C10-C11-B13-O14 147°; C11-B13-O14-H31 177° | 41.3 |

### CC(C)[C@@]1(OC(F)(F)F)C[C@](C)(B(O)O)[C@@H](N)O1

| conformer | shape | ΔE (kJ/mol) |
| --- | --- | --- |
| 1 | C1-C2-C4-O5 70°; C2-C4-O5-C6 -155°; C4-O5-C6-F7 -171°; C10-C11-B13-O14 26°; C11-B13-O14-H31 -3°; hydrogen bond O15-H···N17 2.17 Å | 0.0 |
| 2 | C1-C2-C4-O5 177°; C2-C4-O5-C6 -87°; C4-O5-C6-F7 47°; C10-C11-B13-O14 -145°; C11-B13-O14-H31 -178° | 8.1 |
| 3 | C1-C2-C4-O5 -174°; C2-C4-O5-C6 -156°; C4-O5-C6-F7 -176°; C10-C11-B13-O14 119°; C11-B13-O14-H31 3° | 9.2 |
| 4 | C1-C2-C4-O5 70°; C2-C4-O5-C6 -154°; C4-O5-C6-F7 -52°; C10-C11-B13-O14 119°; C11-B13-O14-H31 -180° | 11.6 |
| 5 | C1-C2-C4-O5 179°; C2-C4-O5-C6 -116°; C4-O5-C6-F7 59°; C10-C11-B13-O14 27°; C11-B13-O14-H31 176° | 18.1 |

### CC(C)[C@@]1(OC(F)(F)F)C[C@@H]2CCO[C@@H]2[C@@H]2NCS[C@H]2N1

| conformer | shape | ΔE (kJ/mol) |
| --- | --- | --- |
| 1 | C1-C2-C4-O5 -62°; C2-C4-O5-C6 -142°; C4-O5-C6-F7 -48° | 0.0 |
| 2 | C1-C2-C4-O5 68°; C2-C4-O5-C6 -139°; C4-O5-C6-F7 67° | 1.0 |
| 3 | C1-C2-C4-O5 -166°; C2-C4-O5-C6 -83°; C4-O5-C6-F7 45° | 1.1 |
| 4 | C1-C2-C4-O5 178°; C2-C4-O5-C6 -58°; C4-O5-C6-F7 -42° | 3.7 |
| 5 | C1-C2-C4-O5 -171°; C2-C4-O5-C6 51°; C4-O5-C6-F7 41° | 4.0 |

### CC(C)[C@@]1(OC(F)(F)F)C[C@@H]2CCO[C@H]2[C@@H]2NCS[C@H]2N1

| conformer | shape | ΔE (kJ/mol) |
| --- | --- | --- |
| 1 | C1-C2-C4-O5 -40°; C2-C4-O5-C6 -80°; C4-O5-C6-F7 45° | 0.0 |
| 2 | C1-C2-C4-O5 63°; C2-C4-O5-C6 53°; C4-O5-C6-F7 40° | 2.8 |
| 3 | C1-C2-C4-O5 71°; C2-C4-O5-C6 -154°; C4-O5-C6-F7 60° | 5.4 |
| 4 | C1-C2-C4-O5 -175°; C2-C4-O5-C6 -155°; C4-O5-C6-F7 -61° | 10.1 |